# Computed conformers (gas phase, atoms numbered as in the SMILES, hydrogens last, ±0.4 kJ/mol)

## CC(=O)N[C@H]1CC[C@@H](F)CC1

| conformer | shape | ΔE (kJ/mol) |
| --- | --- | --- |
| 1 | C1-C2-N4-C5 -174°; C2-N4-C5-C6 80°; N4 on C5 equatorial; F9 on C8 axial | 0.0 |
| 2 | C1-C2-N4-C5 -179°; C2-N4-C5-C6 76°; N4 on C5 axial; F9 on C8 equatorial | 4.7 |
| 3 | C1-C2-N4-C5 178°; C2-N4-C5-C6 -62°; N4 on C5 equatorial; F9 on C8 axial | 11.8 |
| 4 | C1-C2-N4-C5 13°; C2-N4-C5-C6 85°; N4 on C5 equatorial; F9 on C8 axial | 12.2 |
| 5 | C1-C2-N4-C5 11°; C2-N4-C5-C6 85°; N4 on C5 axial; F9 on C8 equatorial | 17.6 |

## CC(=O)N[C@H]1CC[C@H](F)CC1

| conformer | shape | ΔE (kJ/mol) |
| --- | --- | --- |
| 1 | C1-C2-N4-C5 -177°; C2-N4-C5-C6 77°; N4 on C5 equatorial; F9 on C8 equatorial | 0.0 |
| 2 | C1-C2-N4-C5 -178°; C2-N4-C5-C6 -63°; N4 on C5 equatorial; F9 on C8 equatorial | 5.5 |
| 3 | C1-C2-N4-C5 -14°; C2-N4-C5-C6 153°; N4 on C5 equatorial; F9 on C8 equatorial | 11.5 |
| 4 | C1-C2-N4-C5 177°; C2-N4-C5-C6 161° | 22.7 |
| 5 | C1-C2-N4-C5 -178°; C2-N4-C5-C6 -62° | 25.0 |

## CC(=O)N[C@H]1CC[C@H](O)CC1

| conformer | shape | ΔE (kJ/mol) |
| --- | --- | --- |
| 1 | C1-C2-N4-C5 180°; C2-N4-C5-C6 81°; C7-C8-O9-H22 55°; N4 on C5 equatorial; O9 on C8 equatorial | 0.0 |
| 2 | C1-C2-N4-C5 177°; C2-N4-C5-C6 160°; C7-C8-O9-H22 -175° | 23.9 |
| 3 | C1-C2-N4-C5 178°; C2-N4-C5-C6 162°; C7-C8-O9-H22 175° | 24.5 |
| 4 | C1-C2-N4-C5 178°; C2-N4-C5-C6 160°; C7-C8-O9-H22 51° | 25.9 |
| 5 | C1-C2-N4-C5 -178°; C2-N4-C5-C6 75°; C7-C8-O9-H22 -67° | 27.4 |

## CC(=O)O[C@H]1CC[C@@H](C(=O)O)CC1

| conformer | shape | ΔE (kJ/mol) |
| --- | --- | --- |
| 1 | C1-C2-O4-C5 179°; C2-O4-C5-C6 158°; C7-C8-C9-O10 108°; C8-C9-O11-H23 178°; O4 on C5 axial; C9 on C8 equatorial | 0.0 |
| 2 | C1-C2-O4-C5 180°; C2-O4-C5-C6 158°; C7-C8-C9-O10 -7°; C8-C9-O11-H23 178°; O4 on C5 equatorial; C9 on C8 axial | 0.5 |
| 3 | C1-C2-O4-C5 179°; C2-O4-C5-C6 158°; C7-C8-C9-O10 -111°; C8-C9-O11-H23 -179°; O4 on C5 axial; C9 on C8 equatorial | 2.8 |
| 4 | C1-C2-O4-C5 -179°; C2-O4-C5-C6 80°; C7-C8-C9-O10 112°; C8-C9-O11-H23 178° | 21.2 |

## CC(=O)O[C@H]1CC[C@@H](C(C)(C)C)CC1

| conformer | shape | ΔE (kJ/mol) |
| --- | --- | --- |
| 1 | C1-C2-O4-C5 -179°; C2-O4-C5-C6 81°; C7-C8-C9-C10 -176°; O4 on C5 axial; C9 on C8 equatorial | 0.0 |
| 2 | C1-C2-O4-C5 -178°; C2-O4-C5-C6 82°; C7-C8-C9-C10 -64°; O4 on C5 axial; C9 on C8 equatorial | 0.1 |
| 3 | C1-C2-O4-C5 178°; C2-O4-C5-C6 159°; C7-C8-C9-C10 54° | 21.0 |
| 4 | C1-C2-O4-C5 179°; C2-O4-C5-C6 161°; C7-C8-C9-C10 72° | 21.2 |
| 5 | C1-C2-O4-C5 179°; C2-O4-C5-C6 159°; C7-C8-C9-C10 -67° | 21.3 |

## CC(=O)O[C@H]1CC[C@@H](C(F)(F)F)CC1

| conformer | shape | ΔE (kJ/mol) |
| --- | --- | --- |
| 1 | C1-C2-O4-C5 178°; C2-O4-C5-C6 158°; C7-C8-C9-F10 -176°; O4 on C5 equatorial; C9 on C8 axial | 0.0 |
| 2 | C1-C2-O4-C5 -179°; C2-O4-C5-C6 159°; C7-C8-C9-F10 -62° | 14.3 |
| 3 | C1-C2-O4-C5 179°; C2-O4-C5-C6 162°; C7-C8-C9-F10 -173° | 14.7 |
| 4 | C1-C2-O4-C5 179°; C2-O4-C5-C6 158°; C7-C8-C9-F10 58° | 16.6 |
| 5 | C1-C2-O4-C5 180°; C2-O4-C5-C6 -66°; C7-C8-C9-F10 58° | 27.1 |